## Calculated geometry (isolated molecules, Å, at the energy minimum)

26
C11H9FN2O2S
S -1.085 1.160 1.673
C -0.279 -3.096 -1.278
H 0.018 3.166 -2.659
H 1.601 -1.591 1.111
C -1.509 -2.517 -0.979
F 1.931 1.217 1.659
H -2.381 -2.770 -1.563
H -1.576 2.312 -0.928
C -0.506 -1.296 0.827
H 0.190 -0.397 2.546
N -0.606 -0.387 1.921
C -1.634 -1.626 0.081
N 1.711 2.724 -1.581
H -2.586 -1.186 0.331
C -0.508 2.285 -0.772
C 2.199 2.215 -0.450
C 0.384 2.754 -1.729
C 0.730 -1.863 0.528
C 1.378 1.734 0.555
H 1.797 -3.217 -0.741
C 0.838 -2.773 -0.517
H 3.273 2.183 -0.328
O -0.802 1.849 2.883
O -2.385 1.148 1.097
H -0.194 -3.795 -2.098
C 0.001 1.766 0.411
SMILES: O=S(=O)(Nc1ccccc1)c1ccncc1F

35
C14H11N3O5S2
C 1.291 -0.689 0.705
C -1.942 2.994 -2.369
H -2.372 3.985 -2.372
H -2.279 -0.246 4.412
C -1.522 -0.945 4.109
C 0.060 -2.484 3.810
N 1.596 -0.039 1.817
C 2.353 0.941 -0.624
O 2.012 -0.326 -3.107
C -0.774 -1.856 4.782
H 2.670 1.347 -1.573
C 1.658 -0.247 -0.577
H 3.185 2.511 0.608
H 0.203 1.043 -4.143
O -1.231 -0.959 2.784
C -1.737 0.810 -1.370
H -3.001 2.362 -0.610
S 1.310 -1.077 -2.124
O -0.758 -2.193 0.127
H -1.993 0.099 -0.596
H -0.781 -1.513 -1.737
C -0.487 1.346 -3.371
S 0.349 -2.189 1.039
N -0.290 -0.874 -2.357
H -0.811 -2.055 5.838
C -2.296 2.083 -1.381
N 2.281 1.103 1.769
O 1.530 -2.464 -1.927
O 1.243 -3.291 1.136
C -1.037 2.623 -3.358
H 0.800 -3.251 3.947
C -0.836 0.446 -2.369
C -0.267 -1.898 2.631
H -0.767 3.324 -4.135
C 2.639 1.578 0.583
SMILES: O=S(=O)(Nc1ccccc1)c1ccnnc1S(=O)(=O)c1ccco1